# Bond dissociation enthalpies, computed (gas phase, 298.15 K, from a machine-learned potential, ±0.6 kcal/mol)

## CSCC(C)C[N+](=O)[O-]

bond,radicals formed,bond dissociation enthalpy (kcal/mol)
C-H,[CH2]C(CSC)C[N+](=O)[O-] + [H] (hydrogen atom),102.4
C-H,CSCC(C)[CH][N+](=O)[O-] + [H] (hydrogen atom),97.0
C-H,CSC[C](C)C[N+](=O)[O-] + [H] (hydrogen atom),95.6
C-H,[CH2]SCC(C)C[N+](=O)[O-] + [H] (hydrogen atom),94.1
C-H,CS[CH]C(C)C[N+](=O)[O-] + [H] (hydrogen atom),92.9
C-C,C[CH]CSC + [CH2][N+](=O)[O-],88.8
C-C,CSC[CH]C[N+](=O)[O-] + [CH3] (methyl radical),88.0
C-C,[CH2]SC + C[CH]C[N+](=O)[O-],81.1
C-S,[CH3] (methyl radical) + CC(C[S])C[N+](=O)[O-],73.9
C-S,C[S] + [CH2]C(C)C[N+](=O)[O-],73.7
C-N,[CH2]C(C)CSC + O=[N+][O-],63.0

## C#Cc1ccccc1C(O)c1nn[nH]c1Sc1ncsn1

bond,radicals formed,bond dissociation enthalpy (kcal/mol)
C-C,[C]#C + OC(c1[c]cccc1)c1nn[nH]c1Sc1ncsn1,139.6
C-H,[C]#Cc1ccccc1C(O)c1nn[nH]c1Sc1ncsn1 + [H] (hydrogen atom),128.9
C-H,C#Cc1ccc[c]c1C(O)c1nn[nH]c1Sc1ncsn1 + [H] (hydrogen atom),114.2
C-H,C#Cc1[c]cccc1C(O)c1nn[nH]c1Sc1ncsn1 + [H] (hydrogen atom),114.1
C-H,C#Cc1ccccc1C(O)c1nn[nH]c1Sc1n[c]sn1 + [H] (hydrogen atom),113.1
C-H,C#Cc1c[c]ccc1C(O)c1nn[nH]c1Sc1ncsn1 + [H] (hydrogen atom),113.0
C-H,C#Cc1cc[c]cc1C(O)c1nn[nH]c1Sc1ncsn1 + [H] (hydrogen atom),112.6
O-H,C#Cc1ccccc1C([O])c1nn[nH]c1Sc1ncsn1 + [H] (hydrogen atom),107.5
N-H,C#Cc1ccccc1C(O)C1=C(Sc2ncsn2)[N]N=N1 + [H] (hydrogen atom),99.4
C-S,C#Cc1ccccc1C(O)c1[c][nH]nn1 + [S]c1ncsn1,96.1
C-C,C#Cc1ccccc1[CH]O + [c]1nn[nH]c1Sc1ncsn1,96.1
C-C,C#Cc1[c]cccc1 + O[CH]c1nn[nH]c1Sc1ncsn1,91.2
C-O,C#Cc1ccccc1[CH]c1nn[nH]c1Sc1ncsn1 + [OH] (hydroxyl radical),80.8
C-S,C#Cc1ccccc1C(O)c1nn[nH]c1[S] + [c]1ncsn1,80.7
C-H,C#Cc1ccccc1[C](O)c1nn[nH]c1Sc1ncsn1 + [H] (hydrogen atom),80.2